Geometry and vibrations (calculated, gas phase, Å, at the energy minimum)

CN(C)[C@H]1CC[C@@H](Cl)[C@@H]1C(N)=O, C8H15ClN2O

27
CN(C)[C@H]1CC[C@@H](Cl)[C@@H]1C(N)=O C8H15ClN2O
C 2.51 0.20 -0.70
H -2.30 2.51 0.12
H -2.73 0.25 1.54
H 3.22 -0.43 -1.23
H 0.75 -2.51 2.63
H 0.76 0.14 -2.66
N 0.41 -2.09 1.78
H 0.78 0.60 1.03
H 1.43 -1.48 -2.47
C -1.57 1.78 0.47
C -2.16 0.39 0.63
H -0.75 1.39 -1.48
C -0.39 1.57 -0.47
C -0.96 -0.57 0.55
H 2.87 0.35 0.31
O -1.33 -1.13 2.87
H 0.30 2.41 -0.50
C -0.67 -1.28 1.86
H 2.47 1.17 -1.21
C 0.25 0.30 0.12
H -1.15 -1.33 -0.20
H -1.21 2.11 1.45
Cl -3.30 0.05 -0.72
H 1.01 -2.02 0.98
N 1.21 -0.46 -0.67
H -0.24 -1.16 -2.02
C 0.77 -0.75 -2.03

Frequencies (harmonic, cm-1): 36, 62, 92, 131, 149, 194, 230, 254, 264, 287, 311, 342, 384, 418, 430, 488, 510, 549, 606, 638, 670, 724, 737, 873, 882, 925, 933, 957, 996, 1069, 1073, 1083, 1087, 1113, 1125, 1141, 1169, 1186, 1202, 1226, 1237, 1275, 1302, 1308, 1316, 1337, 1349, 1361, 1401, 1419, 1448, 1476, 1488, 1491, 1501, 1507, 1513, 1527, 1628, 1763, 2970, 2981, 3020, 3039, 3061, 3076, 3084, 3098, 3116, 3121, 3129, 3131, 3156, 3519, 3697
Zero-point energy: 146.4 kcal/mol
Entropy at 298.15 K (vibrations below 60 cm^-1 counted as 60): 462.6 J/(mol K)
Rotational constants (GHz): 0.931, 0.699, 0.511

CC[SiH2]CCCO, C5H14OSi

21
CC[SiH2]CCCO C5H14OSi
H 1.86 -0.02 3.47
C -2.36 0.46 -1.20
C -1.79 -0.94 -1.03
C 1.74 0.98 1.81
H -2.34 -1.66 -1.64
Si 0.03 -1.06 -1.48
C 0.89 -0.01 1.03
H -1.91 -1.28 0.01
H 0.20 -0.78 -2.92
H -0.15 0.12 1.33
H -3.43 0.49 -0.96
H 0.74 1.19 -0.77
H 2.09 0.07 -0.77
H -2.25 0.81 -2.23
H 0.53 -2.42 -1.20
H -1.86 1.18 -0.56
C 1.04 0.17 -0.49
O 1.58 0.86 3.21
H 2.79 0.87 1.52
H 1.18 -1.03 1.31
H 1.43 2.00 1.57

Frequencies (harmonic, cm-1): 40, 66, 97, 113, 156, 186, 218, 260, 276, 330, 424, 520, 636, 666, 684, 748, 757, 814, 873, 962, 986, 993, 1007, 1039, 1045, 1050, 1096, 1136, 1203, 1268, 1272, 1280, 1330, 1342, 1391, 1417, 1424, 1458, 1460, 1496, 1509, 1516, 1522, 2221, 2223, 3008, 3012, 3022, 3031, 3032, 3057, 3072, 3074, 3099, 3104, 3106, 3845
Zero-point energy: 114.3 kcal/mol
Entropy at 298.15 K (vibrations below 60 cm^-1 counted as 60): 421.7 J/(mol K)
Rotational constants (GHz): 3.508, 0.870, 0.775

C=CCC(=O)/N=C/CC(C)=O, C8H11NO2

22
C=CCC(=O)/N=C/CC(C)=O C8H11NO2
C 0.02 2.19 -2.02
C 1.92 -2.62 3.16
O -1.30 -0.53 2.30
C -0.12 2.70 -3.42
H 0.71 3.36 -3.66
C 0.27 -2.10 1.37
H -0.20 -2.93 0.83
C -0.86 0.77 -0.15
H -1.07 3.22 -3.55
H -0.12 1.86 -4.11
N -0.96 -0.48 0.02
C -0.71 -0.96 1.33
H -1.44 0.61 -2.19
H 1.15 -1.82 0.78
H 2.75 -2.41 2.49
H -2.00 2.07 -1.38
H 2.16 -2.93 4.17
H -0.15 -2.70 3.44
C -1.15 1.39 -1.48
O 1.01 2.39 -1.34
H -0.55 1.44 0.66
C 0.66 -2.51 2.75

Frequencies (harmonic, cm-1): 22, 31, 40, 73, 83, 110, 113, 174, 241, 267, 300, 395, 430, 456, 492, 559, 576, 635, 716, 805, 846, 902, 938, 951, 956, 964, 979, 1018, 1054, 1120, 1129, 1170, 1189, 1233, 1245, 1322, 1344, 1358, 1398, 1410, 1445, 1446, 1472, 1474, 1486, 1700, 1714, 1771, 1777, 3030, 3033, 3046, 3084, 3089, 3105, 3117, 3145, 3167, 3181, 3240
Zero-point energy: 110.9 kcal/mol
Entropy at 298.15 K (vibrations below 60 cm^-1 counted as 60): 476.0 J/(mol K)
Rotational constants (GHz): 2.568, 0.409, 0.379

CP(C)[C@H](N)Cc1ccc(C#N)cc1, C11H15N2P

29
CP(C)[C@H](N)Cc1ccc(C#N)cc1 C11H15N2P
N 2.25 -1.45 -5.87
C -0.04 -0.09 1.21
C -0.30 0.39 -2.20
C -0.36 -0.60 -1.23
H -2.22 1.85 3.64
P -0.95 -0.03 2.83
H -0.78 1.35 -2.02
H 0.42 0.96 -4.15
H -1.25 2.33 2.23
C 0.26 -1.83 -1.49
H -1.72 0.49 -0.00
C 0.41 0.56 3.92
C 1.69 -1.27 -4.88
H -1.64 -1.23 0.36
C 0.99 -1.04 -3.64
H -2.75 1.40 2.03
C -1.05 -0.36 0.08
H 0.04 0.64 4.94
H 1.44 1.28 1.57
H 0.22 -2.61 -0.75
H 0.80 1.53 3.62
H 0.61 -0.97 1.29
C 0.37 0.18 -3.40
C 0.94 -2.05 -2.68
H 1.41 -3.00 -2.87
H 1.22 -0.17 3.93
C -1.87 1.55 2.65
N 0.70 1.14 0.90
H 1.14 1.06 -0.01

Frequencies (harmonic, cm-1): 37, 44, 44, 73, 124, 150, 164, 185, 200, 228, 244, 270, 271, 310, 349, 398, 409, 433, 465, 494, 548, 562, 656, 670, 705, 715, 730, 768, 823, 834, 849, 856, 858, 889, 907, 928, 967, 978, 991, 1000, 1041, 1114, 1126, 1166, 1198, 1219, 1236, 1256, 1275, 1311, 1320, 1324, 1344, 1355, 1375, 1444, 1466, 1469, 1485, 1486, 1488, 1546, 1611, 1657, 1660, 2281, 2947, 3027, 3036, 3046, 3100, 3114, 3123, 3126, 3132, 3180, 3185, 3208, 3209, 3486, 3576
Zero-point energy: 149.9 kcal/mol
Entropy at 298.15 K (vibrations below 60 cm^-1 counted as 60): 515.2 J/(mol K)
Rotational constants (GHz): 2.005, 0.230, 0.226

C[C@H](c1cccs1)N([C@@H]1N[C@@H]1O)S(=O)(=O)c1ccccc1NN, C14H18N4O3S2

41
C[C@H](c1cccs1)N([C@@H]1N[C@@H]1O)S(=O)(=O)c1ccccc1NN C14H18N4O3S2
S -0.36 -1.50 1.33
H -2.85 -2.38 -1.00
H -0.20 -2.67 -2.38
C -0.55 2.94 -2.09
C 0.20 2.67 2.98
H 1.05 -3.58 0.19
C -0.07 0.10 2.00
O 0.82 -2.30 1.56
C 1.19 0.74 1.90
H 0.32 3.68 3.35
H -2.24 -0.30 0.14
C 0.66 -1.31 -1.14
H -1.33 0.05 -3.57
C 1.29 2.04 2.40
C -2.61 -1.49 -1.58
H 2.25 2.54 2.32
H -0.24 3.97 -2.06
N 3.53 0.71 1.47
C 1.48 -2.53 -1.34
C -1.31 0.66 -1.50
C -1.15 0.74 2.60
N -0.50 -1.35 -0.29
H -0.55 2.48 -4.20
H 1.13 -0.34 -1.23
H 4.02 0.23 2.22
S -0.92 2.11 -0.65
H -1.87 2.52 3.55
O 1.14 -3.73 -0.76
C -0.72 2.15 -3.19
H -2.09 0.20 2.68
H -3.54 -0.97 -1.81
H 2.53 -2.40 -1.54
H -2.15 -1.79 -2.51
N 2.26 0.12 1.28
C -1.70 -0.59 -0.76
H 2.23 -0.89 1.34
N 0.61 -2.06 -2.41
H 4.05 0.60 0.62
C -1.03 2.03 3.09
O -1.62 -1.94 1.82
C -1.16 0.84 -2.85

Frequencies (harmonic, cm-1): 20, 29, 50, 55, 62, 82, 92, 132, 147, 171, 174, 176, 212, 224, 238, 253, 274, 279, 292, 309, 325, 346, 354, 390, 415, 442, 457, 480, 519, 522, 536, 543, 572, 584, 597, 604, 627, 664, 664, 713, 719, 737, 742, 761, 766, 772, 820, 842, 846, 858, 870, 888, 919, 959, 978, 984, 1000, 1004, 1036, 1052, 1061, 1071, 1080, 1093, 1107, 1112, 1128, 1133, 1165, 1172, 1177, 1183, 1188, 1233, 1265, 1272, 1273, 1316, 1320, 1330, 1348, 1355, 1362, 1390, 1393, 1406, 1414, 1422, 1436, 1472, 1475, 1499, 1500, 1512, 1556, 1577, 1629, 1645, 1692, 3052, 3083, 3133, 3136, 3143, 3157, 3188, 3206, 3216, 3219, 3230, 3235, 3252, 3478, 3501, 3542, 3587, 3716
Zero-point energy: 203.0 kcal/mol
Entropy at 298.15 K (vibrations below 60 cm^-1 counted as 60): 635.0 J/(mol K)
Rotational constants (GHz): 0.277, 0.256, 0.195